**Conformers, computed (isolated molecules, atoms numbered as in the SMILES, hydrogens last, ±0.1 kcal/mol)**

CN(C)C[Si](C)(C)c1cc2nccnc2nn1

conformer: shape, ΔE (kcal/mol)
1: C1-N2-C4-Si5 -170°; N2-C4-Si5-C6 163°; C4-Si5-C8-C9 126°, 0.00
2: C1-N2-C4-Si5 158°; N2-C4-Si5-C6 57°; C4-Si5-C8-C9 21°, 0.11
3: C1-N2-C4-Si5 87°; N2-C4-Si5-C6 58°; C4-Si5-C8-C9 115°, 0.43
4: C1-N2-C4-Si5 -91°; N2-C4-Si5-C6 51°; C4-Si5-C8-C9 120°, 0.49
5: C1-N2-C4-Si5 91°; N2-C4-Si5-C6 -175°; C4-Si5-C8-C9 -126°, 0.51

CN(C)C[Si](C)(C)c1ccc(/C=C/NC(=O)[C@@H]2CCSC2)cc1

1: C1-N2-C4-Si5 -69°; N2-C4-Si5-C6 -163°; C4-Si5-C8-C9 50°; C10-C11-C12-C13 167°; C12-C13-N14-C15 177°, 0.00
2: C1-N2-C4-Si5 -66°; N2-C4-Si5-C6 -38°; C4-Si5-C8-C9 63°; C10-C11-C12-C13 -12°; C12-C13-N14-C15 178°, 0.61
3: C1-N2-C4-Si5 153°; N2-C4-Si5-C6 50°; C4-Si5-C8-C9 41°; C10-C11-C12-C13 167°; C12-C13-N14-C15 178°, 1.39
4: C1-N2-C4-Si5 -68°; N2-C4-Si5-C6 -163°; C4-Si5-C8-C9 53°; C10-C11-C12-C13 172°; C12-C13-N14-C15 179°, 1.61
5: C1-N2-C4-Si5 153°; N2-C4-Si5-C6 60°; C4-Si5-C8-C9 162°; C10-C11-C12-C13 167°; C12-C13-N14-C15 178°, 2.15